## Calculated electron affinities of radicals (gas phase, 298.15 K, machine-learned potential, ±0.02 eV)

{"radical": "CO[C](O)C(=O)CC(N)=O", "anion": "CO[C-](O)C(=O)CC(N)=O", "electron_affinity_ev": 1.875}
{"radical": "COC(O)C(=O)[CH]C(N)=O", "anion": "COC(O)C(=O)[CH-]C(N)=O", "electron_affinity_ev": 3.211}
{"radical": "COC(O)C(=O)CC([NH])=O", "anion": "COC(O)C(=O)CC([NH-])=O", "electron_affinity_ev": 3.746}
{"radical": "[CH2]C(=O)c1cc(CC)nc(C(F)(F)F)c1", "anion": "[CH2-]C(=O)c1cc(CC)nc(C(F)(F)F)c1", "electron_affinity_ev": 2.632}
{"radical": "[CH2]C(=O)NCNCF", "anion": "[CH2-]C(=O)NCNCF", "electron_affinity_ev": 1.739}
{"radical": "CC(=O)[N]CNCF", "anion": "CC(=O)[N-]CNCF", "electron_affinity_ev": 2.869}